# Conformers (computed, isolated molecules, atoms numbered as in the SMILES, hydrogens last, ±0.1 kcal/mol)

## CS(=O)(=O)[C@@H]1CCC=C[C@H]1c1ccc(F)cc1

conformer: shape, ΔE (kcal/mol)
1: C1-S2-C5-C6 -155°; C9-C10-C11-C12 55°, 0.00
2: C1-S2-C5-C6 81°; C9-C10-C11-C12 29°, 1.84
3: C1-S2-C5-C6 -159°; C9-C10-C11-C12 35°, 2.51
4: C1-S2-C5-C6 -58°; C9-C10-C11-C12 56°, 2.76

## C[S@@](=O)[C@@H]1C=CCCC1

1: C1-S2-C4-C5 -171°, 0.00
2: C1-S2-C4-C5 62°, 0.41
3: C1-S2-C4-C5 -161°, 0.58
4: C1-S2-C4-C5 69°, 0.72
5: C1-S2-C4-C5 -64°, 1.29